Electron affinities of radicals, computed (isolated molecules, 298.15 K, machine-learned potential, ±0.6 kcal/mol)

| radical | anion | electron affinity (kcal/mol) |
| --- | --- | --- |
| [CH2]S(=O)(=O)CC(=O)CC(O)c1ccc(Cl)cc1 | [CH2-]S(=O)(=O)CC(=O)CC(O)c1ccc(Cl)cc1 | 68.4 |
| CS(=O)(=O)[CH]C(=O)CC(O)c1ccc(Cl)cc1 | CS(=O)(=O)[CH-]C(=O)CC(O)c1ccc(Cl)cc1 | 82.1 |
| CS(=O)(=O)CC(=O)[CH]C(O)c1ccc(Cl)cc1 | CS(=O)(=O)CC(=O)[CH-]C(O)c1ccc(Cl)cc1 | 72.2 |
| CS(=O)(=O)CC(=O)CC([O])c1ccc(Cl)cc1 | CS(=O)(=O)CC(=O)CC([O-])c1ccc(Cl)cc1 | 78.5 |
| [O]c1ccncc1C1CC1 | [O-]c1ccncc1C1CC1 | 66.2 |
| CC(C)C[CH]S(C)=O | CC(C)C[CH-]S(C)=O | 35.4 |
| [CH2]S(=O)CCC(C)C | [CH2-]S(=O)CCC(C)C | 40.2 |
| CN(C)[CH]C(=O)C=CCc1ccccc1 | CN(C)[CH-]C(=O)C=CCc1ccccc1 | 33.3 |
| [CH2]C(=O)C1CC(=O)N(C=O)C1 | [CH2-]C(=O)C1CC(=O)N(C=O)C1 | 57.6 |
| CC(=O)[C]1CC(=O)N(C=O)C1 | CC(=O)[C-]1CC(=O)N(C=O)C1 | 52.5 |
| CC(=O)C1[CH]C(=O)N(C=O)C1 | CC(=O)C1[CH-]C(=O)N(C=O)C1 | 62.6 |
| CCCC(=O)C(=O)[CH]S | CCCC(=O)C(=O)[CH-]S | 51.5 |
| CCCC(=O)C(=O)C[S] | CCCC(=O)C(=O)C[S-] | 65.9 |
| COC(=O)[C](O)C=CC(N)=O | COC(=O)[C-](O)C=CC(N)=O | 46.2 |
| COC(=O)C([O])C=CC(N)=O | COC(=O)C([O-])C=CC(N)=O | 74.8 |
| COC(=O)C(O)C=CC([NH])=O | COC(=O)C(O)C=CC([NH-])=O | 71.1 |
| [CH2]C(=O)Oc1c[nH]c2cc(SC)ccc12 | [CH2-]C(=O)Oc1c[nH]c2cc(SC)ccc12 | 49.9 |
| CSc1ccc2c(c1)[N]C=C2OC(C)=O | CSc1ccc2c(OC(C)=O)c[n-]c2c1 | 61.5 |
| [CH2]C(=O)Nc1ccc(C(C)=O)cn1 | [CH2-]C(=O)Nc1ccc(C(C)=O)cn1 | 54.5 |
| CC(=O)[N]c1ccc(C(C)=O)cn1 | CC(=O)[N-]c1ccc(C(C)=O)cn1 | 73.9 |
| [CH2]C(=O)c1ccc(NC(C)=O)nc1 | [CH2-]C(=O)c1ccc(NC(C)=O)nc1 | 52.1 |
| [CH2]C(=O)CCNC(=O)C(N)c1ccco1 | [CH2-]C(=O)CCNC(=O)C(N)c1ccco1 | 58.9 |
| CC(=O)[CH]CNC(=O)C(N)c1ccco1 | CC(=O)[CH-]CNC(=O)C(N)c1ccco1 | 57.9 |
| CC(=O)CC[N]C(=O)C(N)c1ccco1 | CC(=O)CC[N-]C(=O)C(N)c1ccco1 | 75.8 |
| CC(=O)CCNC(=O)[C](N)c1ccco1 | CC(=O)CCNC(=O)[C-](N)c1ccco1 | 32.3 |
| C=CC1C[N]CCO1 | C=CC1C[N-]CCO1 | 23.9 |